Tautomeric equilibria, computed (gas phase, 298.15 K, from a machine-learned potential, ±0.7 kcal/mol)

{"tautomer_a": "OC1=C(C2CC2)CC(c2ccccc2)O1", "tautomer_b": "O=C1OC(c2ccccc2)CC1C1CC1", "delta_h_a_to_b_kcal_per_mol": -23.3, "delta_g_a_to_b_kcal_per_mol": -23.6}
{"tautomer_a": "NCC(C=C(O)O)Cc1ccc(Cl)cc1", "tautomer_b": "NCC(CC(=O)O)Cc1ccc(Cl)cc1", "delta_h_a_to_b_kcal_per_mol": -19.8, "delta_g_a_to_b_kcal_per_mol": -20.7}
{"tautomer_a": "CC(C)(C)c1cccc(NC(=O)C=[N+]([O-])O)c1", "tautomer_b": "CC(C)(C)c1cccc(NC(=O)C[N+](=O)[O-])c1", "delta_h_a_to_b_kcal_per_mol": -6.7, "delta_g_a_to_b_kcal_per_mol": -7.5}
{"tautomer_a": "CC(C)(C)c1cccc(NC(O)=C=[N+]([O-])O)c1", "tautomer_b": "CC(C)(C)c1cccc(NC(=O)C[N+](=O)[O-])c1", "delta_h_a_to_b_kcal_per_mol": -54.4, "delta_g_a_to_b_kcal_per_mol": -54.2}
{"tautomer_a": "CC(C)(C)c1cccc(NC(O)=C[N+](=O)[O-])c1", "tautomer_b": "CC(C)(C)c1cccc(NC(=O)C[N+](=O)[O-])c1", "delta_h_a_to_b_kcal_per_mol": -8.8, "delta_g_a_to_b_kcal_per_mol": -9.7}
{"tautomer_a": "CC(C)(C)c1cccc(N=C(O)C[N+](=O)[O-])c1", "tautomer_b": "CC(C)(C)c1cccc(NC(=O)C[N+](=O)[O-])c1", "delta_h_a_to_b_kcal_per_mol": -12.0, "delta_g_a_to_b_kcal_per_mol": -12.2}
{"tautomer_a": "N=C(O)c1ccc(C(N)(F)F)c(NCNN)c1Br", "tautomer_b": "NNCNc1c(C(N)(F)F)ccc(C(N)=O)c1Br", "delta_h_a_to_b_kcal_per_mol": -14.0, "delta_g_a_to_b_kcal_per_mol": -14.7}